**Isomers, calculated (gas phase, 298.15 K)**

C13H15NS (±0.7 kcal/mol)

isomer: enthalpy above the lowest of these (kcal/mol)
CN(C)c1cccc(Cc2cccs2)c1: 0.0
CN(C)[C@H](c1ccccc1)c1cccs1: 2.3

C7H13NO2 (±0.2 kcal/mol)

COC[C@H]1C[C@H]1NC(C)=O: 0.0
COC[C@H]1C[C@@H]1NC(C)=O: 0.7

C10H14O (±0.2 kcal/mol)

C/C=C/C=C/C=C/CC(C)=O: 0.0
C/C=C/C=C/C=C\CC(C)=O: 0.8
C/C=C/C=C\C=C\CC(C)=O: 1.5
C/C=C/C=C\C=C/CC(C)=O: 2.3

C7H10O4S (±0.2 kcal/mol)

CS[C@H](O)/C=C/C(=O)CC(=O)O: 0.0
CS[C@H](O)/C=C\C(=O)CC(=O)O: 2.8